Isomers, computed (gas phase, 298.15 K)

C8H13NS (±0.2 kcal/mol):

isomer	relative enthalpy (kcal/mol)
CS[C@H]1CCCC[C@@H]1C#N	0.0
CS[C@H]1CCCC[C@H]1C#N	0.5

C9H10N2O3 (±0.2 kcal/mol):

isomer	relative enthalpy (kcal/mol)
COC(=O)/C(Cc1ccncc1)=N/O	0.0
COC(=O)/C(Cc1ccncc1)=N\O	3.1

C6H14O3 (±0.4 kcal/mol):

isomer	relative enthalpy (kcal/mol)
COC(C)(CCO)OC	0.0
COCCC(OC)OC	14.1

C9H13NO2 (±0.2 kcal/mol):

isomer	relative enthalpy (kcal/mol)
NC(=O)C/C=C\C(=O)CC1CC1	0.0
NC(=O)C/C=C/C(=O)CC1CC1	2.0

C9H12O (±0.5 kcal/mol):

isomer	relative enthalpy (kcal/mol)
C=CC/C=C/C(=O)CC=C	0.0
C1=CC(C2CCC2)C=CO1	2.4
C=C[C@H]1CCC=C1[C@@H]1CO1	9.7
C#C[C@H]1CCCO[C@@H]1C=C	15.8
C#C[C@H]1CC[C@@H]([C@@H]2CO2)C1	24.2
C=CC/C=C/OCC#CC	33.4

C11H14N2O2 (±0.2 kcal/mol):

isomer	relative enthalpy (kcal/mol)
CN(/C=C/C(N)=O)COc1ccccc1	0.0
CN(/C=C\C(N)=O)COc1ccccc1	4.9

C15H21N6O2P (±1 kcal/mol):

isomer	relative enthalpy (kcal/mol)
CP(C)N(C(=O)N(CCO)c1cnc2c(n1)CCC2)c1cnc[nH]1	0.0
CP(C)c1n[nH]c(N)c1[C@H](C(=O)c1cnccn1)[C@H]1CNCOC1	37.1

C14H17N (±0.2 kcal/mol):

isomer	relative enthalpy (kcal/mol)
N#C[C@H]1CCC[C@H](Cc2ccccc2)C1	0.0
N#C[C@H]1CCC[C@@H](Cc2ccccc2)C1	0.1